Calculated positions (Å) and forces (eV/Å, ±0.009), distorted molecules. Atoms in the order of the SMILES, hydrogens last

C=C[C@@H](S/C=C\S)C(C)=O:

Energy above the relaxed shape: 0.302 eV

{"atoms": ["C", "C", "C", "S", "C", "C", "S", "C", "C", "O", "H", "H", "H", "H", "H", "H", "H", "H", "H", "H"],
 "positions": [[2.494, 0.974, -0.952], [1.313, 0.364, -0.858], [0.76, -0.149, 0.392], [-0.739, 0.807, 0.936], [-1.793, 0.581, -0.415], [-2.538, 1.585, -0.903], [-2.598, 3.239, -0.383], [0.303, -1.61, 0.335], [0.383, -2.449, 1.564], [-0.13, -2.06, -0.75], [2.922, 1.338, -1.903], [3.098, 1.15, -0.071], [0.738, 0.202, -1.77], [1.466, -0.019, 1.235], [-1.856, -0.448, -0.872], [-3.269, 1.331, -1.704], [-1.62, 3.13, 0.438], [1.386, -2.64, 1.826], [-0.183, -3.392, 1.436], [-0.073, -1.857, 2.422]],
 "forces": [[0.5, 0.343, -0.304], [0.348, 0.172, -1.373], [-0.364, -0.423, 1.329], [0.564, -0.234, 0.413], [-0.21, -1.042, -0.899], [-0.88, -0.743, -0.821], [-1.333, 0.252, -1.131], [-0.639, -0.614, -2.834], [-2.278, 0.572, 0.987], [0.806, 0.84, 2.274], [-0.52, -0.319, 0.622], [0.028, -0.029, 0.032], [-0.01, -0.03, 0.344], [-0.339, 0.019, -0.365], [0.051, 1.258, 0.596], [0.669, 0.385, 0.662], [1.381, -0.025, 1.183], [1.258, -0.267, 0.227], [0.445, 0.632, 0.0], [0.525, -0.746, -0.945]]}

O=C(O)COC(=O)OCF:

Energy above the relaxed shape: 0.277 eV

{"atoms": ["O", "C", "O", "C", "O", "C", "O", "O", "C", "F", "H", "H", "H", "H", "H"],
 "positions": [[-1.989, -0.946, 0.597], [-1.994, 0.227, 0.837], [-2.744, 0.805, 1.792], [-1.183, 1.275, 0.113], [-0.369, 0.683, -0.881], [0.676, 0.02, -0.385], [1.006, -0.022, 0.765], [1.292, -0.583, -1.414], [2.468, -1.264, -1.072], [3.422, -0.451, -1.037], [-3.243, 0.099, 2.22], [-1.854, 1.954, -0.407], [-0.588, 1.83, 0.835], [2.373, -1.725, -0.094], [2.645, -1.973, -1.871]],
 "forces": [[-0.005, 0.0, 0.005], [-0.015, -0.022, 0.014], [0.015, 0.023, -0.017], [0.026, 0.02, -0.021], [-0.062, 0.046, 0.026], [0.054, -0.14, -0.25], [0.023, 0.032, 0.114], [-0.679, 0.141, -0.006], [-3.012, -3.172, -0.004], [4.308, 3.695, 0.162], [-0.008, -0.017, 0.007], [0.0, -0.002, 0.004], [-0.009, 0.0, 0.004], [-0.324, -0.297, 0.028], [-0.31, -0.308, -0.065]]}

FCCSCC(F)F:

Energy above the relaxed shape: 2.217 eV

{"atoms": ["F", "C", "C", "S", "C", "C", "F", "F", "H", "H", "H", "H", "H", "H", "H"],
 "positions": [[0.159, 1.995, 0.714], [-0.676, 1.382, 1.615], [-0.669, -0.105, 1.221], [-1.314, -0.458, -0.318], [0.168, -0.261, -1.246], [1.052, -1.356, -1.482], [1.591, -1.51, -0.29], [1.877, -1.014, -2.481], [-0.257, 1.71, 2.664], [-1.74, 1.954, 1.451], [-1.244, -0.613, 2.045], [0.397, -0.46, 1.478], [-0.411, -0.083, -2.35], [0.708, 0.818, -1.11], [0.645, -2.294, -1.573]],
 "forces": [[0.664, 0.751, -0.483], [-1.737, 1.989, 0.592], [1.196, 0.254, 5.36], [-0.116, -0.62, -0.713], [-3.359, 5.563, -5.289], [-0.318, 0.891, 0.457], [3.527, -0.491, 2.421], [0.994, -0.483, 0.141], [-0.946, -1.285, -1.74], [2.276, -1.754, 0.57], [0.112, 0.239, -0.898], [-1.481, 0.298, -1.077], [1.696, -0.311, 2.413], [-1.083, -2.966, 0.004], [-1.424, -2.076, -1.758]]}

C[Si](C)(C)[C@@H]1CC[C@@H](CC(=O)O)C1:

Energy above the relaxed shape: 0.543 eV

{"atoms": ["C", "Si", "C", "C", "C", "C", "C", "C", "C", "C", "O", "O", "C", "H", "H", "H", "H", "H", "H", "H", "H", "H", "H", "H", "H", "H", "H", "H", "H", "H", "H", "H", "H"],
 "positions": [[0.581, -2.042, -2.388], [0.601, -1.898, -0.542], [1.774, -3.141, 0.159], [-1.126, -2.181, 0.145], [1.132, -0.128, -0.11], [1.349, 0.042, 1.439], [0.759, 1.407, 1.709], [-0.384, 1.485, 0.766], [-1.072, 2.907, 0.598], [-2.289, 2.911, -0.248], [-2.914, 1.941, -0.575], [-2.645, 4.161, -0.593], [0.161, 0.929, -0.528], [1.523, -1.941, -2.841], [0.17, -3.068, -2.694], [-0.147, -1.324, -2.859], [1.496, -4.172, -0.133], [2.78, -3.013, -0.208], [1.816, -3.049, 1.263], [-1.114, -2.184, 1.258], [-1.823, -1.437, -0.205], [-1.49, -3.136, -0.163], [2.151, -0.005, -0.58], [2.365, -0.088, 1.756], [0.78, -0.708, 1.988], [0.475, 1.591, 2.779], [1.427, 2.21, 1.453], [-1.267, 0.808, 1.14], [-0.347, 3.611, 0.166], [-1.34, 3.286, 1.604], [-3.46, 4.081, -1.075], [-0.637, 0.574, -1.228], [0.639, 1.747, -1.073]],
 "forces": [[-2.794, -1.136, -0.64], [-0.367, 0.719, 0.041], [-0.05, -0.594, 0.61], [0.775, 0.266, 0.876], [2.27, -1.662, 0.335], [-0.671, -0.114, -0.541], [-0.159, 0.553, 1.794], [-4.055, 0.261, 0.059], [1.704, -0.86, 0.952], [0.009, -0.159, 0.148], [-0.337, -0.252, -0.222], [0.518, 0.23, 0.315], [-1.072, 0.539, -1.301], [1.281, 0.254, -0.594], [0.611, 1.215, 0.444], [0.793, -0.47, 0.453], [-0.06, 0.458, 0.358], [0.416, 0.234, -0.153], [-0.057, -0.273, -0.542], [-0.061, 0.11, -0.68], [-0.258, 0.356, -0.036], [-0.297, -0.782, -0.245], [-0.987, 0.069, 0.191], [0.615, 0.106, -0.01], [-0.194, -0.046, 0.091], [0.149, -0.296, -0.858], [0.751, 0.31, -0.165], [1.63, 0.885, -0.606], [-0.168, -0.054, 0.173], [0.044, -0.046, -0.524], [-0.675, -0.037, -0.45], [0.468, 0.197, 0.709], [0.228, 0.018, 0.022]]}